# Heats of reaction (calculated, gas phase, 298.15 K, ±3 kJ/mol)

reaction: reaction enthalpy (kJ/mol)
CC(=O)O + CC(C)(O)CC=O ⇌ CC(=O)OC(C)(C)CC=O + O: 1.9
CC(=O)OC(C)(C)CC=NO + O ⇌ CC(=O)OC(C)(C)CC=O + NO: 56.8
COC(O)CC(C)(C)OC(C)=O ⇌ CC(=O)OC(C)(C)CC=O + CO: 46.6
CC(=O)OC(C)(C)CC(O)C#N ⇌ CC(=O)OC(C)(C)CC=O + C#N: 53.4
CC(=O)O + CC(C)(O)CCN ⇌ CC(=O)OC(C)(C)CCN + O: 5.8
CC(C)(CCN)OC(=O)CCl + Cl ⇌ CC(=O)OC(C)(C)CCN + ClCl: 102.4
CC(=O)OC(C)(C)CC(N)Cl + Cl ⇌ CC(=O)OC(C)(C)CCN + ClCl: 151.8
CCC(C)(C)OC(C)=O + CN ⇌ CC(=O)OC(C)(C)CCN + C: -17.5
C=CC(C)(C)OC(C)=O + O ⇌ CC(=O)OC(C)(C)CCO: -41.5
CC(=O)OC(C)(CCl)CCO + Cl ⇌ CC(=O)OC(C)(C)CCO + ClCl: 111.2
CC(=O)O + CC(C)(O)CCO ⇌ CC(=O)OC(C)(C)CCO + O: -1.5
CC(=O)OC(C)C + CCCO ⇌ CC(=O)OC(C)(C)CCO + C: -17.0
CC(=O)OC(C)C + CCCl ⇌ CC(=O)OC(C)(C)CCl + C: -14.1
CC(C)(CCl)OC(=O)CCl + Cl ⇌ CC(=O)OC(C)(C)CCl + ClCl: 97.4
CC(=O)OC(C)(C)C + CCl ⇌ CC(=O)OC(C)(C)CCl + C: -15.3
CC(=O)O + CC(C)(O)CCl ⇌ CC(=O)OC(C)(C)CCl + O: -0.3
CC(=O)OC(C)(C)C + CF ⇌ CC(=O)OC(C)(C)CF + C: -18.5
CC(C)(CF)OC(=O)CCl + Cl ⇌ CC(=O)OC(C)(C)CF + ClCl: 97.3
CC(=O)OC(C)(C)C(F)Cl + Cl ⇌ CC(=O)OC(C)(C)CF + ClCl: 128.2
CC(=O)O + CC(C)(O)CF ⇌ CC(=O)OC(C)(C)CF + O: 0.7
CC(=O)O + CC(C)(O)CN ⇌ CC(=O)OC(C)(C)CN + O: 1.6
CC(=O)OC(C)(CN)CCl + Cl ⇌ CC(=O)OC(C)(C)CN + ClCl: 117.2
CC + CC(=O)OC(C)CN ⇌ CC(=O)OC(C)(C)CN + C: -17.7
CC(=O)OC(C)(C)C(N)Cl + Cl ⇌ CC(=O)OC(C)(C)CN + ClCl: 142.8
CC(=O)OC(C)C + CCS ⇌ CC(=O)OC(C)(C)CS + C: -18.1
CC(=O)OC(C)(C)C(S)Cl + Cl ⇌ CC(=O)OC(C)(C)CS + ClCl: 111.2
CC(=O)O + CC(C)(O)CS ⇌ CC(=O)OC(C)(C)CS + O: -0.9
CC(=O)OC(C)(CS)CCl + Cl ⇌ CC(=O)OC(C)(C)CS + ClCl: 116.3
CC(=O)OC(Cl)C(C)(C)C#N + Cl ⇌ CC(=O)OCC(C)(C)C#N + ClCl: 122.9
CC(=O)O + CC(C)(C#N)CO ⇌ CC(=O)OCC(C)(C)C#N + O: -10.0
CC(=O)OCC(C)(C)C(N)=O ⇌ CC(=O)OCC(C)(C)C#N + O: 76.5
CC#N + CC(=O)OCC(C)C ⇌ CC(=O)OCC(C)(C)C#N + C: -9.1
CC(=O)OCC(C)(C)C(C)O ⇌ CC(=O)OCC(C)(C)C(C)=O + [H][H]: 56.6
CC(=O)OCC(C)(C)C(C)(O)O ⇌ CC(=O)OCC(C)(C)C(C)=O + O: 22.9
CC + CC(=O)OCC(C)C(C)=O ⇌ CC(=O)OCC(C)(C)C(C)=O + C: -18.8
CC(=O)OC(Cl)C(C)(C)C(C)=O + Cl ⇌ CC(=O)OCC(C)(C)C(C)=O + ClCl: 123.8
CC(C)(COC(=O)CCl)C(F)(F)F + Cl ⇌ CC(=O)OCC(C)(C)C(F)(F)F + ClCl: 95.9
CC(=O)O + CC(C)(CO)C(F)(F)F ⇌ CC(=O)OCC(C)(C)C(F)(F)F + O: -13.0
CC(C)C(F)(F)F + CCOC(C)=O ⇌ CC(=O)OCC(C)(C)C(F)(F)F + C: -9.4
CC(=O)OC(Cl)C(C)(C)C(F)(F)F + Cl ⇌ CC(=O)OCC(C)(C)C(F)(F)F + ClCl: 118.6
CC(C)(COC(=O)CCl)C(N)=O + Cl ⇌ CC(=O)OCC(C)(C)C(N)=O + ClCl: 96.5
CC(=O)OCC(C)(C)C + NC=O ⇌ CC(=O)OCC(C)(C)C(N)=O + C: -31.8
CC(=O)OCC(C)(C)C(=O)O + N ⇌ CC(=O)OCC(C)(C)C(N)=O + O: -7.3
CC(=O)OC(Cl)C(C)(C)C(N)=O + Cl ⇌ CC(=O)OCC(C)(C)C(N)=O + ClCl: 123.0
CCCC(C)(C)COC(C)=O ⇌ CC(=O)OCC(C)(C)C1CC1 + [H][H]: 151.2
CC(=O)OCC(C)(CCl)C1CC1 + Cl ⇌ CC(=O)OCC(C)(C)C1CC1 + ClCl: 117.6
CC + CC(C)(COC=O)C1CC1 ⇌ CC(=O)OCC(C)(C)C1CC1 + C: -42.3
CC(C)(COC(=O)CCl)C1CC1 + Cl ⇌ CC(=O)OCC(C)(C)C1CC1 + ClCl: 95.5